# Computed bond dissociation enthalpies (gas phase, 298.15 K, machine-learned potential, ±0.4 kcal/mol)

## CC=CF

bond: radicals formed; bond dissociation enthalpy (kcal/mol)
- C-F: [CH]=CC + [F]; 124.3
- C-H: CC=[C]F + [H]; 113.3
- C-H: C[C]=CF + [H]; 111.5
- C-C: [CH3] + [CH]=CF; 105.3
- C-H: [CH2]C=CF + [H]; 87.5

## C=CCCCS(C)=O

- C-H: [CH]=CCCCS(C)=O + [H]; 111.4
- C-H: C=[C]CCCS(C)=O + [H]; 107.7
- C-H: [CH2]S(=O)CCCC=C + [H]; 101.7
- C-C: [CH]=C + [CH2]CCS(C)=O; 100.9
- C-H: C=CCC[CH]S(C)=O + [H]; 98.3
- C-H: C=CC[CH]CS(C)=O + [H]; 98.1
- C-C: [CH2]CC=C + [CH2]S(C)=O; 90.4
- C-H: C=C[CH]CCS(C)=O + [H]; 85.9
- C-C: [CH2]C=C + [CH2]CS(C)=O; 73.9
- C-S: [CH2]CCC=C + C[S]=O; 55.0
- C-S: C=CCCC[S]=O + [CH3]; 54.4

## C#CCSSCF

- C-H: [C]#CCSSCF + [H]; 133.8
- C-C: [C]#C + [CH2]SSCF; 118.1
- C-F: C#CCSS[CH2] + [F]; 106.2
- C-H: C#CCSS[CH]F + [H]; 97.0
- C-H: C#C[CH]SSCF + [H]; 85.4
- S-S: C#CC[S] + FC[S]; 66.1
- C-S: C#CCS[S] + [CH2]F; 60.3
- C-S: C#C[CH2] + FCS[S]; 49.7